Computed bonds broken and formed (gas phase, 298.15 K, bond dissociation enthalpies in kJ/mol, ±2 kJ/mol)

CC(=O)NCN=CCC(C)C + S → CS + CCCC=NCNC(C)=O
Broken: C-C in CC(=O)NCN=CCC(C)C 374.8, S-H in S 380.5
Formed: C-S in CS 311.1, C-H in CCCC=NCNC(C)=O 416.9
ΔH = 755.3 - 728.0 = 27.3 kJ/mol